**Vibrations of CP(C)CN(C=O)Cc1ccc([N+](=O)[O-])cc1, C11H15N2O3P (calculated, gas phase, harmonic)**

Vibrational wavenumbers, cm⁻¹: 15, 21, 33, 49, 58, 60, 114, 122, 170, 188, 196, 223, 232, 276, 277, 305, 310, 343, 380, 399, 418, 441, 524, 540, 639, 652, 665, 685, 712, 728, 741, 761, 807, 818, 837, 857, 864, 878, 898, 910, 946, 967, 984, 994, 1007, 1025, 1036, 1120, 1132, 1190, 1196, 1201, 1235, 1293, 1308, 1319, 1335, 1337, 1348, 1385, 1389, 1420, 1447, 1463, 1467, 1470, 1473, 1478, 1482, 1485, 1534, 1586, 1650, 1656, 1739, 2989, 3012, 3023, 3026, 3064, 3072, 3113, 3114, 3127, 3128, 3130, 3182, 3189, 3234, 3234
Zero-point energy: 158.5 kcal/mol
Entropy at 298.15 K (vibrations below 60 cm^-1 counted as 60): 573.6 J/(mol K)
Rotational constants (GHz): 0.773, 0.193, 0.166